**Computed bond dissociation enthalpies (isolated molecules, 298.15 K, ±0.5 kcal/mol)**

**COn1ccc(=O)cc1**

bond	radicals formed	bond dissociation enthalpy (kcal/mol)
N-O	C[O] + O=C1C=C[N]C=C1	41.9
C-O	[CH3] + [O]n1ccc(=O)cc1	53.5
C-H	[CH2]On1ccc(=O)cc1 + [H]	99.6
C-H	COn1[c]cc(=O)cc1 + [H]	113.0
C-H	COn1c[c]c(=O)cc1 + [H]	115.8

**NCC1CCC1C(=O)O**

bond	radicals formed	bond dissociation enthalpy (kcal/mol)
C-C	[CH2]N + O=C(O)C1[CH]CC1	87.1
C-N	[NH2] + [CH2]C1CCC1C(=O)O	87.9
C-H	N[CH]C1CCC1C(=O)O + [H]	93.7
C-H	NCC1CC[C]1C(=O)O + [H]	93.8
C-C	NCC1[CH]CC1 + O=[C]O	97.1
C-H	NC[C]1CCC1C(=O)O + [H]	98.9
N-H	[NH]CC1CCC1C(=O)O + [H]	100.8
C-H	NCC1[CH]CC1C(=O)O + [H]	101.0
C-H	NCC1C[CH]C1C(=O)O + [H]	101.9
O-H	NCC1CCC1C([O])=O + [H]	111.5
C-O	NCC1CCC1[C]=O + [OH]	111.7

**CSC1CCC(F)SC1**

bond	radicals formed	bond dissociation enthalpy (kcal/mol)
C-S	C[S] + FC1CC[CH]CS1	72.0
C-S	[CH3] + FC1CCC([S])CS1	74.1
C-H	CS[C]1CCC(F)SC1 + [H]	93.5
C-H	[CH2]SC1CCC(F)SC1 + [H]	94.3
C-H	CSC1[CH]SC(F)CC1 + [H]	94.7
C-H	CSC1CC[C](F)SC1 + [H]	96.5
C-H	CSC1C[CH]C(F)SC1 + [H]	99.2
C-H	CSC1[CH]CC(F)SC1 + [H]	100.3
C-F	CSC1CC[CH]SC1 + [F]	107.9

**COc1c[nH]c(N(C)C)n1**

bond	radicals formed	bond dissociation enthalpy (kcal/mol)
C-O	[CH3] + CN(C)c1nc([O])c[nH]1	52.9
C-N	C[N]c1nc(OC)c[nH]1 + [CH3]	59.7
N-H	COC1=C[N]C(N(C)C)=N1 + [H]	69.1
C-H	[CH2]N(C)c1nc(OC)c[nH]1 + [H]	91.2
C-H	[CH2]Oc1c[nH]c(N(C)C)n1 + [H]	97.1
C-N	COc1c[nH][c]n1 + C[N]C	102.2
C-O	C[O] + CN(C)c1n[c]c[nH]1	106.3
C-H	COc1[c][nH]c(N(C)C)n1 + [H]	109.4

**COc1cccc(Oc2cc3c(cc2C)CCNCCC3)c1**

bond	radicals formed	bond dissociation enthalpy (kcal/mol)
C-O	[CH3] + Cc1cc2c(cc1Oc1cccc([O])c1)CCCNCC2	63.6
C-O	COc1c[c]ccc1 + Cc1cc2c(cc1[O])CCCNCC2	78.7
C-O	COc1cccc([O])c1 + Cc1[c]cc2c(c1)CCNCCC2	80.9
C-H	COc1cccc(Oc2cc3c(cc2C)CCNCC[CH]3)c1 + [H]	89.3
C-H	[CH2]c1cc2c(cc1Oc1cccc(OC)c1)CCCNCC2 + [H]	90.8
C-H	COc1cccc(Oc2cc3c(cc2C)CCN[CH]CC3)c1 + [H]	91.2
C-H	COc1cccc(Oc2cc3c(cc2C)[CH]CNCCC3)c1 + [H]	91.5
C-H	COc1cccc(Oc2cc3c(cc2C)C[CH]NCCC3)c1 + [H]	92.5
N-H	COc1cccc(Oc2cc3c(cc2C)CC[N]CCC3)c1 + [H]	94.6
C-H	[CH2]Oc1cccc(Oc2cc3c(cc2C)CCNCCC3)c1 + [H]	97.2
C-H	COc1cccc(Oc2cc3c(cc2C)CCNC[CH]C3)c1 + [H]	98.4
C-O	C[O] + Cc1cc2c(cc1Oc1c[c]ccc1)CCCNCC2	101.8
C-C	COc1cccc(Oc2[c]cc3c(c2)CCCNCC3)c1 + [CH3]	105.7
C-H	COc1c[c]cc(Oc2cc3c(cc2C)CCNCCC3)c1 + [H]	111.9
C-H	COc1cccc(Oc2cc3c([c]c2C)CCNCCC3)c1 + [H]	112.2
C-H	COc1[c]ccc(Oc2cc3c(cc2C)CCNCCC3)c1 + [H]	112.9
C-H	COc1[c]c(Oc2cc3c(cc2C)CCNCCC3)ccc1 + [H]	113.6
C-H	COc1cccc(Oc2[c]c3c(cc2C)CCNCCC3)c1 + [H]	114.2
C-H	COc1cc[c]c(Oc2cc3c(cc2C)CCNCCC3)c1 + [H]	115.7

**CC(=O)Nc1cccc2cc(N)[nH]c12**

bond	radicals formed	bond dissociation enthalpy (kcal/mol)
C-N	C[C]=O + [NH]c1cccc2cc(N)[nH]c12	80.6
N-H	CC(=O)Nc1cccc2cc([NH])[nH]c12 + [H]	81.8
N-H	CC(=O)Nc1cccc2c1[N]C(N)=C2 + [H]	82.3
C-C	[CH3] + Nc1cc2cccc(N[C]=O)c2[nH]1	89.5
N-H	CC(=O)[N]c1cccc2cc(N)[nH]c12 + [H]	91.5
C-H	[CH2]C(=O)Nc1cccc2cc(N)[nH]c12 + [H]	97.8
C-N	CC(=O)Nc1cccc2c[c][nH]c12 + [NH2]	109.7
C-H	CC(=O)Nc1c[c]cc2cc(N)[nH]c12 + [H]	113.1
C-N	CC([NH])=O + Nc1cc2ccc[c]c2[nH]1	113.4
C-H	CC(=O)Nc1[c]ccc2cc(N)[nH]c12 + [H]	113.5
C-H	CC(=O)Nc1cc[c]c2cc(N)[nH]c12 + [H]	113.6
C-H	CC(=O)Nc1cccc2[c]c(N)[nH]c12 + [H]	120.1